# Bond strengths (computed, gas phase, 298.15 K, ±0.02 eV)

## C[SiH2]c1ccncc1

bond: radicals formed | bond dissociation enthalpy (eV)
- C-H: C[SiH2]c1[c]cncc1 + [H] | 4.831
- C-H: C[SiH2]c1c[c]ncc1 + [H] | 4.636
- C-H: [CH2][SiH2]c1ccncc1 + [H] | 4.402
- C-Si: C[SiH2] + [c]1ccncc1 | 4.284
- Si-H: C[SiH]c1ccncc1 + [H] | 3.964
- C-Si: [CH3] + [SiH2]c1ccncc1 | 3.843

## C=CS(=O)(=O)CCC(C)C

- C-H: C=[C]S(=O)(=O)CCC(C)C + [H] | 4.820
- C-H: [CH]=CS(=O)(=O)CCC(C)C + [H] | 4.812
- C-H: [CH2]C(C)CCS(=O)(=O)C=C + [H] | 4.412
- C-H: C=CS(=O)(=O)[CH]CC(C)C + [H] | 4.297
- C-H: C=CS(=O)(=O)C[CH]C(C)C + [H] | 4.246
- C-H: C=CS(=O)(=O)CC[C](C)C + [H] | 4.203
- C-C: [CH2]S(=O)(=O)C=C + [CH2]C(C)C | 4.021
- C-C: C=CS(=O)(=O)CC[CH]C + [CH3] | 3.834
- C-C: [CH2]CS(=O)(=O)C=C + C[CH]C | 3.786
- C-S: [CH]=C + CC(C)CC[S](=O)=O | 3.443
- C-S: C=C[S](=O)=O + [CH2]CC(C)C | 3.142

## Cc1cccnc1CN

- C-H: Cc1c[c]cnc1CN + [H] | 4.918
- C-H: Cc1[c]ccnc1CN + [H] | 4.848
- C-H: Cc1cc[c]nc1CN + [H] | 4.661
- C-C: [CH3] + NCc1[c]cccn1 | 4.487
- N-H: Cc1cccnc1C[NH] + [H] | 4.315
- C-C: Cc1[c]nccc1 + [CH2]N | 3.966
- C-H: [CH2]c1cccnc1CN + [H] | 3.904
- C-H: Cc1cccnc1[CH]N + [H] | 3.299
- C-N: [CH2]c1ncccc1C + [NH2] | 3.229

## C[Si](C)(C)c1c(C(F)F)ccc2cccnc12

- C-H: C[Si](C)(C)c1c(C(F)F)ccc2c[c]cnc12 + [H] | 4.925
- C-H: C[Si](C)(C)c1c(C(F)F)[c]cc2cccnc12 + [H] | 4.920
- C-H: C[Si](C)(C)c1c(C(F)F)c[c]c2cccnc12 + [H] | 4.898
- C-H: C[Si](C)(C)c1c(C(F)F)ccc2[c]ccnc12 + [H] | 4.872
- C-F: C[Si](C)(C)c1c([CH]F)ccc2cccnc12 + [F] | 4.624
- C-H: C[Si](C)(C)c1c(C(F)F)ccc2cc[c]nc12 + [H] | 4.596
- C-Si: C[Si](C)C + FC(F)c1[c]c2ncccc2cc1 | 4.495
- C-H: [CH2][Si](C)(C)c1c(C(F)F)ccc2cccnc12 + [H] | 4.337
- C-C: C[Si](C)(C)c1[c]ccc2cccnc12 + F[CH]F | 4.331
- C-H: C[Si](C)(C)c1c([C](F)F)ccc2cccnc12 + [H] | 4.145
- C-Si: [CH3] + C[Si](C)c1c(C(F)F)ccc2cccnc12 | 3.878

## O=C(OCCc1ccccc1)c1ccccc1

- C-H: O=C(OCCc1ccccc1)c1[c]cccc1 + [H] | 4.932
- C-H: O=C(OCCc1ccccc1)c1c[c]ccc1 + [H] | 4.896
- C-H: O=C(OCCc1cc[c]cc1)c1ccccc1 + [H] | 4.895
- C-H: O=C(OCCc1ccccc1)c1cc[c]cc1 + [H] | 4.888
- C-H: O=C(OCCc1c[c]ccc1)c1ccccc1 + [H] | 4.883
- C-H: O=C(OCCc1[c]cccc1)c1ccccc1 + [H] | 4.874
- C-C: O=[C]OCCc1ccccc1 + [c]1ccccc1 | 4.673
- C-C: [CH2]COC(=O)c1ccccc1 + [c]1ccccc1 | 4.522
- C-O: O=[C]c1ccccc1 + [O]CCc1ccccc1 | 4.371
- C-H: O=C(O[CH]Cc1ccccc1)c1ccccc1 + [H] | 4.263
- C-O: [O]C(=O)c1ccccc1 + [CH2]Cc1ccccc1 | 3.927
- C-H: O=C(OC[CH]c1ccccc1)c1ccccc1 + [H] | 3.890
- C-C: [CH2]OC(=O)c1ccccc1 + [CH2]c1ccccc1 | 3.379

## C=CC1C(=O)OCC1CCO

- C-H: [CH]=CC1C(=O)OCC1CCO + [H] | 4.864
- C-H: C=[C]C1C(=O)OCC1CCO + [H] | 4.731
- O-H: C=CC1C(=O)OCC1CC[O] + [H] | 4.576
- C-H: C=CC1C(=O)OCC1[CH]CO + [H] | 4.352
- C-H: C=CC1C(=O)O[CH]C1CCO + [H] | 4.254
- C-H: C=CC1[C](CCO)COC1=O + [H] | 4.240
- C-C: [CH]=C + O=C1[CH]C(CCO)CO1 | 4.172
- C-H: C=CC1C(=O)OCC1C[CH]O + [H] | 4.130
- C-O: [CH2]CC1COC(=O)C1C=C + [OH] | 4.113
- C-C: C=CC1[CH]COC1=O + [CH2]CO | 3.918
- C-C: [CH2]C1COC(=O)C1C=C + [CH2]O | 3.788
- C-H: C=C[C]1C(=O)OCC1CCO + [H] | 3.495